Computed electron affinities of radicals (gas phase, 298.15 K, from a machine-learned potential, ±0.02 eV)

| radical | anion | electron affinity (eV) |
| --- | --- | --- |
| [NH]CC(=O)C=CCCc1ccccc1 | [NH-]CC(=O)C=CCCc1ccccc1 | 1.344 |
| N[CH]C(=O)C=CCCc1ccccc1 | N[CH-]C(=O)C=CCCc1ccccc1 | 1.479 |
| [CH2]C(=O)Oc1cc(C(N)=O)on1 | [CH2-]C(=O)Oc1cc(C(N)=O)on1 | 2.599 |
| CC(=O)Oc1cc(C([NH])=O)on1 | CC(=O)Oc1cc(C([NH-])=O)on1 | 3.590 |
| C[N]c1ccccc1C=Nc1nc(C=O)cc(CO)n1 | C[N-]c1ccccc1C=Nc1nc(C=O)cc(CO)n1 | 2.588 |
| CNc1ccccc1C=Nc1nc(C=O)cc(C[O])n1 | CNc1ccccc1C=Nc1nc(C=O)cc(C[O-])n1 | 2.689 |
| O=C1[CH]C(CO)CN1 | O=C1[CH-]C(CO)CN1 | 1.775 |
| [O]CC1CNC(=O)C1 | O=C1CC(C[O-])CN1 | 2.349 |
| O=C1CC(CO)C[N]1 | O=C1CC(CO)C[N-]1 | 2.865 |